# Conformers, calculated (gas phase, atoms numbered as in the SMILES, hydrogens last, ±0.1 kcal/mol)

## C[C@H](Cl)[C@H]1C[C@@H](Cl)[C@@H](NN)[C@@H](B(O)O)SCN1

conformer: shape, ΔE (kcal/mol)
1: C1-C2-C4-C5 64°; C6-C8-N9-N10 -60°; C8-N9-N10-H28 -84°; C8-C11-B12-O13 -44°; C11-B12-O13-H31 -178°, 0.00
2: C1-C2-C4-C5 -74°; C6-C8-N9-N10 179°; C8-N9-N10-H28 -107°; C8-C11-B12-O13 139°; C11-B12-O13-H31 -4°, 0.89
3: C1-C2-C4-C5 60°; C6-C8-N9-N10 -127°; C8-N9-N10-H28 148°; C8-C11-B12-O13 52°; C11-B12-O13-H31 177°, 5.50
4: C1-C2-C4-C5 -178°; C6-C8-N9-N10 -166°; C8-N9-N10-H28 -155°; C8-C11-B12-O13 111°; C11-B12-O13-H31 -11°, 5.79

## O=C(O)[C@H]1OCC[C@H]2CCC[C@H]21

1: O1-C2-O3-H13 -180°; O1-C2-C4-O5 -179°; C2 on C4 equatorial; C9 on C8 equatorial; C11 on C12 axial; hydrogen bond O3-H···O5 1.89 Å, 0.00
2: O1-C2-O3-H13 -1°; O1-C2-C4-O5 -13°; C2 on C4 equatorial; C9 on C8 equatorial; C11 on C12 axial, 2.40
3: O1-C2-O3-H13 0°; O1-C2-C4-O5 171°; C2 on C4 equatorial; C9 on C8 equatorial; C11 on C12 axial, 2.46
4: O1-C2-O3-H13 180°; O1-C2-C4-O5 -176°; hydrogen bond O3-H···O5 1.88 Å, 3.43
5: O1-C2-O3-H13 -1°; O1-C2-C4-O5 -31°; C2 on C4 axial; C9 on C8 axial; C11 on C12 equatorial, 5.52

## O=C(O)[C@H]1OCC[C@H]2CCC[C@@H]21

1: O1-C2-O3-H13 -179°; O1-C2-C4-O5 178°; C2 on C4 equatorial; C9 on C8 equatorial; C11 on C12 equatorial; hydrogen bond O3-H···O5 1.88 Å, 0.00
2: O1-C2-O3-H13 -1°; O1-C2-C4-O5 145°; C2 on C4 equatorial; C9 on C8 equatorial; C11 on C12 equatorial, 2.36
3: O1-C2-O3-H13 2°; O1-C2-C4-O5 -115°; C2 on C4 equatorial; C9 on C8 equatorial; C11 on C12 equatorial, 2.62
4: O1-C2-O3-H13 179°; O1-C2-C4-O5 -168°; hydrogen bond O3-H···O5 1.93 Å, 4.72
5: O1-C2-O3-H13 0°; O1-C2-C4-O5 -18°, 5.83

## O=C(O)[C@H]1OCC[C@@H]2CCC[C@@H]21

1: O1-C2-O3-H13 179°; O1-C2-C4-O5 -157°; C2 on C4 axial; C9 on C8 equatorial; C11 on C12 axial; hydrogen bond O3-H···O5 2.00 Å, 0.00
2: O1-C2-O3-H13 0°; O1-C2-C4-O5 -155°; C2 on C4 axial; C9 on C8 equatorial; C11 on C12 axial, 0.92
3: O1-C2-O3-H13 180°; O1-C2-C4-O5 -177°; hydrogen bond O3-H···O5 1.87 Å, 1.71
4: O1-C2-O3-H13 179°; O1-C2-C4-O5 -167°; hydrogen bond O3-H···O5 1.92 Å, 2.18

## CS(=O)(=O)[C@H]1CCCN[C@H]2SCCC[C@H]21

1: C1-S2-C5-C6 167°; N9 on C10 axial; C5 on C15 equatorial, 0.00
2: C1-S2-C5-C6 63°; N9 on C10 axial; C5 on C15 equatorial, 0.15
3: C1-S2-C5-C6 74°; N9 on C10 axial; C5 on C15 equatorial, 1.46
4: C1-S2-C5-C6 -46°; N9 on C10 axial; C5 on C15 equatorial, 2.07

## CS(=O)(=O)[C@H]1CCCN[C@H]2SCCC[C@@H]21

1: C1-S2-C5-C6 47°; N9 on C10 equatorial; C5 on C15 equatorial, 0.00
2: C1-S2-C5-C6 58°; N9 on C10 equatorial; C5 on C15 equatorial, 0.35
3: C1-S2-C5-C6 166°; N9 on C10 equatorial; C5 on C15 equatorial, 1.45
4: C1-S2-C5-C6 61°; N9 on C10 equatorial; C5 on C15 equatorial, 3.01
5: C1-S2-C5-C6 57°; N9 on C10 equatorial; C5 on C15 equatorial, 3.37